# Conformers (calculated, gas phase, atoms numbered as in the SMILES, hydrogens last, ±0.1 kcal/mol)

## O=C(O)[C@@H]1CCN[C@@H]2CC[C@H]3CCCNC[C@H]3[C@H]21

conformer: shape | energy above the lowest (kcal/mol)
- 1: O1-C2-O3-H19 -1°; O1-C2-C4-C5 90°; C2 on C4 equatorial; C9 on C8 equatorial; C17 on C18 equatorial; N7 on C8 equatorial; C12 on C11 equatorial; C16 on C17 axial; C4 on C18 equatorial | 0.00
- 2: O1-C2-O3-H19 -1°; O1-C2-C4-C5 93° | 2.61
- 3: O1-C2-O3-H19 0°; O1-C2-C4-C5 155° | 4.57
- 4: O1-C2-O3-H19 -180°; O1-C2-C4-C5 -119°; C2 on C4 equatorial; C9 on C8 equatorial; C17 on C18 equatorial; N7 on C8 equatorial; C12 on C11 equatorial; C16 on C17 axial; C4 on C18 equatorial | 4.61

## O=C(O)[C@@H]1CCNC[C@@H]2CC[C@@](O)([C@@H](F)Cc3ccccc3)[C@H]2C1

- 1: O1-C2-O3-H25 1°; O1-C2-C4-C5 16°; C11-C12-O13-H39 -172°; C11-C12-C14-F15 178°; C12-C14-C16-C17 177° | 0.00
- 2: O1-C2-O3-H25 1°; O1-C2-C4-C5 17°; C11-C12-O13-H39 -179°; C11-C12-C14-F15 -178°; C12-C14-C16-C17 81° | 1.17
- 3: O1-C2-O3-H25 1°; O1-C2-C4-C5 20°; C11-C12-O13-H39 -179°; C11-C12-C14-F15 -179°; C12-C14-C16-C17 171° | 2.38
- 4: O1-C2-O3-H25 1°; O1-C2-C4-C5 17°; C11-C12-O13-H39 54°; C11-C12-C14-F15 175°; C12-C14-C16-C17 172° | 3.57
- 5: O1-C2-O3-H25 -1°; O1-C2-C4-C5 115°; C11-C12-O13-H39 72°; C11-C12-C14-F15 -69°; C12-C14-C16-C17 -53° | 3.88

## O=C(O)[C@@H]1CCNC[C@@H]2CC[C@@](O)([C@H](F)Cc3ccccc3)[C@H]2C1

- 1: O1-C2-O3-H25 -1°; O1-C2-C4-C5 105°; C11-C12-O13-H39 -115°; C11-C12-C14-F15 38°; C12-C14-C16-C17 59°; hydrogen bond O13-H···O1 1.95 Å | 0.00
- 2: O1-C2-O3-H25 0°; O1-C2-C4-C5 108°; C11-C12-O13-H39 -125°; C11-C12-C14-F15 4°; C12-C14-C16-C17 -81°; hydrogen bond O13-H···O1 1.96 Å | 1.52
- 3: O1-C2-O3-H25 -1°; O1-C2-C4-C5 101°; C11-C12-O13-H39 63°; C11-C12-C14-F15 -53°; C12-C14-C16-C17 -169° | 1.60
- 4: O1-C2-O3-H25 -1°; O1-C2-C4-C5 -143°; C11-C12-O13-H39 -64°; C11-C12-C14-F15 48°; C12-C14-C16-C17 178° | 3.16

## O=C(O)[C@@H]1CCNC[C@@H]2CC[C@](O)([C@@H](F)Cc3ccccc3)[C@H]2C1

- 1: O1-C2-O3-H25 0°; O1-C2-C4-C5 -175°; C11-C12-O13-H39 178°; C11-C12-C14-F15 -64°; C12-C14-C16-C17 171°; hydrogen bond O13-H···O1 2.00 Å | 0.00
- 2: O1-C2-O3-H25 2°; O1-C2-C4-C5 16°; C11-C12-O13-H39 -175°; C11-C12-C14-F15 163°; C12-C14-C16-C17 67° | 1.19
- 3: O1-C2-O3-H25 0°; O1-C2-C4-C5 175°; C11-C12-O13-H39 -179°; C11-C12-C14-F15 172°; C12-C14-C16-C17 167°; hydrogen bond O13-H···O1 2.09 Å | 1.59
- 4: O1-C2-O3-H25 2°; O1-C2-C4-C5 12°; C11-C12-O13-H39 178°; C11-C12-C14-F15 167°; C12-C14-C16-C17 -65° | 3.63
- 5: O1-C2-O3-H25 5°; O1-C2-C4-C5 11°; C11-C12-O13-H39 161°; C11-C12-C14-F15 -56°; C12-C14-C16-C17 -59° | 3.79